Conformers (computed, isolated molecules, atoms numbered as in the SMILES, hydrogens last, from a machine-learned potential, ±0.4 kJ/mol):

C=CO[C@@H](C#CC)/C=C\c1ccc(Cl)cc1

| conformer | shape | energy above the lowest (kJ/mol) |
| --- | --- | --- |
| 1 | C1-C2-O3-C4 -3°; C2-O3-C4-C5 74°; O3-C4-C8-C9 138°; C8-C9-C10-C11 38° | 0.0 |
| 2 | C1-C2-O3-C4 -1°; C2-O3-C4-C5 73°; O3-C4-C8-C9 98°; C8-C9-C10-C11 143° | 0.5 |
| 3 | C1-C2-O3-C4 -1°; C2-O3-C4-C5 73°; O3-C4-C8-C9 97°; C8-C9-C10-C11 144° | 0.5 |
| 4 | C1-C2-O3-C4 1°; C2-O3-C4-C5 161°; O3-C4-C8-C9 135°; C8-C9-C10-C11 41° | 1.0 |
| 5 | C1-C2-O3-C4 -161°; C2-O3-C4-C5 -61°; O3-C4-C8-C9 90°; C8-C9-C10-C11 144° | 7.8 |

CC(C)c1ccnc(C2CC2)n1

| conformer | shape | energy above the lowest (kJ/mol) |
| --- | --- | --- |
| 1 | C1-C2-C4-C5 -121°; N7-C8-C9-C10 -149° | 0.0 |
| 2 | C1-C2-C4-C5 -118°; N7-C8-C9-C10 -35° | 0.2 |
| 3 | C1-C2-C4-C5 67°; N7-C8-C9-C10 -146° | 3.6 |
| 4 | C1-C2-C4-C5 -60°; N7-C8-C9-C10 -35° | 3.8 |